Deprotonation enthalpies of N#CC(CCl)C(=O)NCC(N)=O (calculated, gas phase, 298.15 K, from a machine-learned potential, ±0.5 kcal/mol):

{"ion_formed": "N#C[C-](CCl)C(=O)NCC(N)=O", "atom": "C", "deprotonation_enthalpy_kcal_per_mol": 323.2}
{"ion_formed": "N#CC(CCl)C(=O)[N-]CC(N)=O", "atom": "N", "deprotonation_enthalpy_kcal_per_mol": 330.3}
{"ion_formed": "N#CC(CCl)C(=O)NCC([NH-])=O", "atom": "N", "deprotonation_enthalpy_kcal_per_mol": 343.9}
{"ion_formed": "N#CC(CCl)C(=O)N[CH-]C(N)=O", "atom": "C", "deprotonation_enthalpy_kcal_per_mol": 352.4}